Isomers of C16H26F3N3O (computed, isolated molecules, 298.15 K, ±1 kcal/mol)

isomer	relative enthalpy (kcal/mol)
NC[C@H]1CN(C(F)F)[C@H](C[C@@H](N)O)C[C@]1(F)C#CC1CCCC1	0.0
CC/C(=C/[C@H]1CC[C@@](OC2CCNCC2)(C(F)(F)F)N1)[C@H]1CN1	3.9